Conformers of OB(O)[C@H]1C=C1C1CC1 (calculated, gas phase, atoms numbered as in the SMILES, hydrogens last, ±0.1 kcal/mol):

| conformer | shape | relative energy (kcal/mol) |
| --- | --- | --- |
| 1 | H10-O1-B2-O3 0°; O1-B2-O3-H11 -179°; O1-B2-C4-C5 154°; C5-C6-C7-C8 7° | 0.00 |
| 2 | H10-O1-B2-O3 180°; O1-B2-O3-H11 -180°; O1-B2-C4-C5 153°; C5-C6-C7-C8 56° | 2.00 |
| 3 | H10-O1-B2-O3 0°; O1-B2-O3-H11 -1°; O1-B2-C4-C5 153°; C5-C6-C7-C8 73° | 4.19 |